Heats of reaction, computed (gas phase, 298.15 K, ±0.7 kcal/mol)

reaction: heat of reaction (kcal/mol); Gibbs energy of reaction (kcal/mol)
- O=C(O)c1ncccc1[N+](=O)[O-] + ClCl (chlorine) = O=C(O)c1ncc(Cl)cc1[N+](=O)[O-] + Cl (hydrogen chloride): -26.5; -26.0
- O=C(O)c1ncccc1[N+](=O)[O-] + C (methane) = Cc1ncccc1[N+](=O)[O-] + O=CO (formic acid): 1.0; -1.2
- O=C(O)c1ncccc1[N+](=O)[O-] + O[N+](=O)[O-] (nitric acid) = O=C(O)c1nccc([N+](=O)[O-])c1[N+](=O)[O-] + O (water): -18.7; -17.0
- O=C(O)c1ncccc1[N+](=O)[O-] = O=[N+]([O-])c1cccnc1 (3-nitropyridine) + O=C=O (carbon dioxide): -12.3; -23.3
- CC(CN)C(F)F + ClCl (chlorine) = CC(CN)C(F)(F)Cl + Cl (hydrogen chloride): -29.6; -28.7
- CC(CN)C(F)F + C (methane) = CC(F)F + CCCN: 4.0; 1.7
- CC(CN)C(F)F + ClCl (chlorine) = NCC(CCl)C(F)F + Cl (hydrogen chloride): -27.6; -27.0
- CC(CN)C(F)F + C (methane) = CCC(F)F + CCN (ethylamine): 4.3; 2.0
- COC1CCC(C(N)=O)C1 + ClCl (chlorine) = COC1CCC(Cl)(C(N)=O)C1 + Cl (hydrogen chloride): -29.3; -28.5
- COC1CCC(C(N)=O)C1 + C (methane) = COC1CCC(C)C1 + NC=O (formamide): 10.5; 7.6
- COC1CCC(C(N)=O)C1 + O (water) = COC1CCC(C(=O)O)C1 + N (ammonia): 2.1; 2.3
- COC1CCC(C(N)=O)C1 + ClCl (chlorine) = COC1CCC(C(N)=O)C1Cl + Cl (hydrogen chloride): -28.8; -28.7
- C#CN1CC(C=O)CC1=O + [H][H] (hydrogen) = C=CN1CC(C=O)CC1=O: -52.1; -42.8
- C#CN1CC(C=O)CC1=O + ClCl (chlorine) = C#CN1CC(C=O)C(Cl)C1=O + Cl (hydrogen chloride): -25.4; -24.8
- C#CN1CC(C=O)CC1=O + OO (hydrogen peroxide) = C#CN1CC(C(=O)O)CC1=O + O (water): -88.4; -87.0
- C#CN1CC(C=O)CC1=O + CO (methanol) = C#CN1CC(C(O)OC)CC1=O: -14.0; -1.3
- O=Cc1ccc2ccc(Br)nc2c1 + C (methane) = C=O (formaldehyde) + Cc1ccc2ccc(Br)nc2c1: 11.6; 9.8
- O=Cc1ccc2ccc(Br)nc2c1 + CN (methylamine) = CN=Cc1ccc2ccc(Br)nc2c1 + O (water): -4.6; -3.5
- O=Cc1ccc2ccc(Br)nc2c1 + O (water) = OC(O)c1ccc2ccc(Br)nc2c1: -3.6; 7.8
- O=Cc1ccc2ccc(Br)nc2c1 + [H][H] (hydrogen) = OCc1ccc2ccc(Br)nc2c1: -14.5; -6.1
- N#Cc1ccc(COCOC[SiH3])cc1 + O[N+](=O)[O-] (nitric acid) = N#Cc1ccc(COCOC[SiH3])cc1[N+](=O)[O-] + O (water): -23.3; -21.5
- N#Cc1ccc(COCOC[SiH3])cc1 + ClCl (chlorine) = N#Cc1ccc(COCOC[SiH3])c(Cl)c1 + Cl (hydrogen chloride): -29.0; -28.2
- N#Cc1ccc(COCOC[SiH3])cc1 + C (methane) = C#N (hydrogen cyanide) + Cc1ccc(COCOC[SiH3])cc1: 8.6; 7.8
- N#Cc1ccc(COCOC[SiH3])cc1 + C (methane) = COCOC[SiH3] + Cc1ccc(C#N)cc1: 3.9; 0.1